Tautomers, calculated (isolated molecules, 298.15 K, ±1.7 kJ/mol)

tautomer A,tautomer B,ΔH (A to B) (kJ/mol),ΔG (A to B) (kJ/mol),B at equilibrium (%)
CS(=O)(=O)CC=C(O)O,CS(=O)(=O)CCC(=O)O,-74.8,-76.7,>99
C=C(O)CC,CC=C(C)O,-5.0,-8.7,97
CCC(C)=O (2-butanone),CC=C(C)O,45.1,46.1,<1
C=CCC(C#CC)N=O,C=CCC(C#CC)=NO,-78.6,-76.8,>99
CC(O)=NCSCCN,CC(=O)NCSCCN,-57.8,-57.9,>99
C=C(O)NCSCCN,CC(=O)NCSCCN,-107.5,-108.5,>99
N=C(O)C1(O)CCC1F,NC(=O)C1(O)CCC1F,-55.2,-57.0,>99
COC(O)=CP(C)(C)=O,COC(=O)CP(C)(C)=O,-51.2,-53.9,>99